Tautomers, calculated (isolated molecules, 298.15 K, ±1.5 kJ/mol):

tautomer A	tautomer B	ΔH (A to B) (kJ/mol)	ΔG (A to B) (kJ/mol)
CC#CC(O)=CC(=O)C(=O)O	CC#CC(=O)CC(=O)C(=O)O	21.6	17.4
CC#CC(=O)C=C(O)C(=O)O	CC#CC(=O)CC(=O)C(=O)O	15.3	11.5
C=CC1=CNC(=C)N=C1	C=Cc1cnc(C)nc1	-95.7	-98.6
CC(O)=NCO	CC(=O)NCO	-56.8	-59.5
C=C(O)NCO	CC(=O)NCO	-108.9	-110.6
NC1C=NC=CC1=S	Nc1cnccc1S	-129.5	-128.0
Nc1c[nH]ccc1=S	Nc1cnccc1S	-14.1	-16.1